Calculated conformers (isolated molecules, atoms numbered as in the SMILES, hydrogens last, ±0.1 kcal/mol):

NC[C@H]1CC[C@@H]1Oc1ccccc1:

conformer,shape,ΔE (kcal/mol)
1,H14-N1-C2-C3 68°; N1-C2-C3-C4 -60°; C5-C6-O7-C8 173°; C6-O7-C8-C9 178°,0.00
2,H14-N1-C2-C3 -62°; N1-C2-C3-C4 -171°; C5-C6-O7-C8 75°; C6-O7-C8-C9 -180°,0.41
3,H14-N1-C2-C3 68°; N1-C2-C3-C4 68°; C5-C6-O7-C8 75°; C6-O7-C8-C9 0°,0.86
4,H14-N1-C2-C3 -62°; N1-C2-C3-C4 -53°; C5-C6-O7-C8 77°; C6-O7-C8-C9 177°,1.12
5,H14-N1-C2-C3 -58°; N1-C2-C3-C4 -178°; C5-C6-O7-C8 -180°; C6-O7-C8-C9 125°,1.95

NC[C@H]1CC[C@@H]1S:

conformer,shape,ΔE (kcal/mol)
1,H8-N1-C2-C3 173°; N1-C2-C3-C4 -180°; C5-C6-S7-H18 -62°,0.00
2,H8-N1-C2-C3 -64°; N1-C2-C3-C4 -172°; C5-C6-S7-H18 -56°,0.13
3,H8-N1-C2-C3 67°; N1-C2-C3-C4 69°; C5-C6-S7-H18 -53°,0.44
4,H8-N1-C2-C3 54°; N1-C2-C3-C4 -172°; C5-C6-S7-H18 75°,0.49
5,H8-N1-C2-C3 60°; N1-C2-C3-C4 68°; C5-C6-S7-H18 83°,0.97

18
NC[C@H]1CC[C@@H]1S conformer 1, 0.00 kcal/mol
N -2.03 -1.26 -0.66
C -1.01 -1.23 0.38
C -0.29 0.10 0.37
C 0.84 0.37 1.38
C 1.59 1.14 0.27
C 0.74 0.36 -0.75
S 0.26 1.09 -2.32
H -2.44 -2.17 -0.74
H -1.61 -1.04 -1.56
H -1.50 -1.36 1.35
H -0.26 -2.03 0.29
H -1.02 0.91 0.39
H 0.58 0.90 2.29
H 1.36 -0.55 1.64
H 1.32 2.20 0.27
H 2.67 1.05 0.21
H 1.24 -0.57 -1.01
H -0.45 2.10 -1.80

18
NC[C@H]1CC[C@@H]1S conformer 2, 0.13 kcal/mol
N -2.31 -1.00 0.54
C -1.38 0.04 0.96
C -0.28 0.38 -0.02
C 0.85 1.34 0.41
C 1.85 0.46 -0.37
C 0.82 -0.68 -0.28
S 0.66 -1.89 -1.61
H -2.81 -0.70 -0.29
H -1.79 -1.82 0.25
H -1.96 0.94 1.19
H -0.92 -0.27 1.91
H -0.71 0.70 -0.97
H 1.02 1.28 1.48
H 0.76 2.39 0.12
H 2.83 0.28 0.05
H 1.95 0.80 -1.40
H 0.98 -1.27 0.62
H 0.43 -1.00 -2.58

18
NC[C@H]1CC[C@@H]1S conformer 3, 0.44 kcal/mol
N 1.26 -1.93 -1.16
C -0.02 -1.27 -0.95
C 0.10 -0.23 0.13
C 0.93 1.05 -0.12
C -0.14 1.85 0.66
C -1.12 0.68 0.40
S -2.36 0.22 1.61
H 1.51 -2.47 -0.35
H 1.20 -2.58 -1.93
H -0.30 -0.77 -1.88
H -0.84 -1.95 -0.70
H 0.42 -0.69 1.07
H 1.95 1.08 0.25
H 0.92 1.31 -1.18
H 0.10 1.91 1.72
H -0.43 2.83 0.30
H -1.67 0.85 -0.52
H -1.52 0.10 2.64

18
NC[C@H]1CC[C@@H]1S conformer 4, 0.49 kcal/mol
N 2.55 0.37 -0.19
C 1.57 -0.67 0.13
C 0.16 -0.41 -0.37
C -0.99 -1.34 0.06
C -1.91 -0.10 0.15
C -0.63 0.75 0.26
S -0.51 2.34 -0.59
H 2.21 1.27 0.13
H 2.65 0.45 -1.19
H 1.93 -1.62 -0.27
H 1.54 -0.79 1.22
H 0.16 -0.30 -1.46
H -0.80 -1.77 1.05
H -1.28 -2.14 -0.62
H -2.63 -0.04 0.96
H -2.40 0.09 -0.80
H -0.33 0.88 1.31
H -1.30 3.04 0.23

NC[C@H]1CC[C@H]1c1ccc(C(F)(F)F)cc1:

conformer,shape,ΔE (kcal/mol)
1,H17-N1-C2-C3 -79°; N1-C2-C3-C4 -49°; C5-C6-C7-C8 164°; C9-C10-C11-F12 -89°,0.00
2,H17-N1-C2-C3 74°; N1-C2-C3-C4 -176°; C5-C6-C7-C8 -152°; C9-C10-C11-F12 152°,0.05
3,H17-N1-C2-C3 66°; N1-C2-C3-C4 70°; C5-C6-C7-C8 -11°; C9-C10-C11-F12 -90°,0.33
4,H17-N1-C2-C3 68°; N1-C2-C3-C4 66°; C5-C6-C7-C8 21°; C9-C10-C11-F12 89°,0.83
5,H17-N1-C2-C3 -179°; N1-C2-C3-C4 71°; C5-C6-C7-C8 18°; C9-C10-C11-F12 -31°,0.83

NC[C@H]1CC[C@@H]1c1ccc(C(F)(F)F)cc1:

conformer,shape,ΔE (kcal/mol)
1,H17-N1-C2-C3 55°; N1-C2-C3-C4 -172°; C5-C6-C7-C8 128°; C9-C10-C11-F12 30°,0.00
2,H17-N1-C2-C3 -165°; N1-C2-C3-C4 -50°; C5-C6-C7-C8 -47°; C9-C10-C11-F12 -73°,0.05
3,H17-N1-C2-C3 -57°; N1-C2-C3-C4 67°; C5-C6-C7-C8 130°; C9-C10-C11-F12 30°,0.29
4,H17-N1-C2-C3 179°; N1-C2-C3-C4 71°; C5-C6-C7-C8 -125°; C9-C10-C11-F12 -89°,0.62
5,H17-N1-C2-C3 66°; N1-C2-C3-C4 66°; C5-C6-C7-C8 -129°; C9-C10-C11-F12 35°,0.92

NC[C@H]1CC[C@H]1c1ccc(Cl)cc1:

conformer,shape,ΔE (kcal/mol)
1,H14-N1-C2-C3 60°; N1-C2-C3-C4 -177°; C5-C6-C7-C8 -160°,0.00
2,H14-N1-C2-C3 -170°; N1-C2-C3-C4 -176°; C5-C6-C7-C8 -152°,0.04
3,H14-N1-C2-C3 -53°; N1-C2-C3-C4 -175°; C5-C6-C7-C8 -152°,0.41
4,H14-N1-C2-C3 178°; N1-C2-C3-C4 75°; C5-C6-C7-C8 -14°,0.42
5,H14-N1-C2-C3 -179°; N1-C2-C3-C4 71°; C5-C6-C7-C8 -164°,0.89

NC[C@H]1CC[C@@H]1c1ccc(Cl)cc1:

conformer,shape,ΔE (kcal/mol)
1,H14-N1-C2-C3 54°; N1-C2-C3-C4 -172°; C5-C6-C7-C8 -53°,0.00
2,H14-N1-C2-C3 65°; N1-C2-C3-C4 -175°; C5-C6-C7-C8 -119°,0.16
3,H14-N1-C2-C3 -57°; N1-C2-C3-C4 68°; C5-C6-C7-C8 -51°,0.31
4,H14-N1-C2-C3 -65°; N1-C2-C3-C4 70°; C5-C6-C7-C8 -54°,0.34
5,H14-N1-C2-C3 -63°; N1-C2-C3-C4 70°; C5-C6-C7-C8 -125°,0.75